# Isomers, calculated (gas phase, 298.15 K)

## C8H7NO2 (±0.2 kcal/mol)

isomer: relative enthalpy (kcal/mol)
C#CC/C(=N\O)c1ccco1: 1.4
C#CC/C(=N/O)c1ccco1: 0.0

## C6H12OS (±0.18 kcal/mol)

CC[C@H]1CO[C@H](S)C1: 0.1
CC[C@H]1CO[C@@H](S)C1: 0.0

## C7H12ClNO3 (±0.2 kcal/mol)

O=C(O)[C@H]1CC[C@@](O)(Cl)CNC1: 0.0
O=C(O)[C@H]1CC[C@](O)(Cl)CNC1: 0.0

## C6H10S (±0.17 kcal/mol)

C=C(C)C/C=C/S: 0.5
C=C(C)C/C=C\S: 0.0

## C11H7N (±0.5 kcal/mol)

C#Cc1ccccc1/C=C/C#N: 56.9
C#Cc1cc2ccccc2cn1: 39.9
C#Cc1ccc2cccnc2c1: 38.0
C#Cc1ccnc2ccccc12: 37.8
C#Cc1cccc2ncccc12: 37.4
1-cyanonaphthalene (N#Cc1cccc2ccccc12): 0.0

## C6H13NS (±0.18 kcal/mol)

CN(C)C/C=C\CS: 1.0
CN(C)C/C=C/CS: 0.0

## C8H9F3O (±0.2 kcal/mol)

C=C(C)[C@H](C=O)/C=C\C(F)(F)F: 1.9
C=C(C)[C@H](C=O)/C=C/C(F)(F)F: 0.0

## C13H27NO4S2 (±0.3 kcal/mol)

CCO[C@]1(C(C)C)CCN[C@H](S(C)(=O)=O)[C@H](SCO)C1: 3.1
CCO[C@]1(C(C)C)CCN[C@@H](S(C)(=O)=O)[C@H](SCO)C1: 2.5
CCO[C@]1(C(C)C)CCN[C@H](S(C)(=O)=O)[C@@H](SCO)C1: 0.1
CCO[C@]1(C(C)C)CCN[C@@H](S(C)(=O)=O)[C@@H](SCO)C1: 0.0